Bonds broken and formed, calculated (gas phase, 298.15 K, bond dissociation enthalpies in kJ/mol, ±2 kJ/mol)

COC(=N)CC(=O)OC + CCl → C + COC(=O)CC(=N)OCCl; broken H-C in COC(=N)CC(=O)OC 414.9, C-Cl in CCl 349.7; formed H-C in C 438.0, C-Cl in COC(=O)CC(=N)OCCl 342.3; ΔH 764.6 - 780.3 = -15.7 kJ/mol